Bonds broken and formed (computed, isolated molecules, 298.15 K, bond dissociation enthalpies in kJ/mol, from a machine-learned potential, ±2 kJ/mol):

Cc1ccc2nc([N+](=O)[O-])[nH]c2c1 + chloromethane (CCl) -> methane (C) + Cc1cc(Cl)c2nc([N+](=O)[O-])[nH]c2c1
Broken: H-C in Cc1ccc2nc([N+](=O)[O-])[nH]c2c1 481.5, C-Cl in chloromethane (CCl) 349.7
Formed: H-C in methane (C) 438.0, C-Cl in Cc1cc(Cl)c2nc([N+](=O)[O-])[nH]c2c1 407.4
ΔH = 831.2 - 845.4 = -14.2 kJ/mol

Cc1nc2ccc(C#N)cc2[nH]1 + chloromethane (CCl) -> methane (C) + Cc1nc2ccc(C#N)c(Cl)c2[nH]1
Broken: H-C in Cc1nc2ccc(C#N)cc2[nH]1 481.4, C-Cl in chloromethane (CCl) 349.7
Formed: H-C in methane (C) 438.0, C-Cl in Cc1nc2ccc(C#N)c(Cl)c2[nH]1 409.6
ΔH = 831.1 - 847.6 = -16.5 kJ/mol